## Acidities, calculated (gas phase, 298.15 K, machine-learned potential, ±0.03 eV)

### CSc1ccc2nc(F)[nH]c2c1

| ion formed | atom | deprotonation enthalpy (eV) |
| --- | --- | --- |
| CSc1ccc2nc(F)[n-]c2c1 | N | 14.177 |

### CSc1ccc2nc(N(C)C)[nH]c2c1

| ion formed | atom | deprotonation enthalpy (eV) |
| --- | --- | --- |
| CSc1ccc2nc(N(C)C)[n-]c2c1 | N | 14.534 |

### CSc1ccc2nc(NC(C)=O)[nH]c2c1

| ion formed | atom | deprotonation enthalpy (eV) |
| --- | --- | --- |
| CSc1ccc2nc(NC(C)=O)[n-]c2c1 | N | 14.366 |
| CSc1ccc2nc([N-]C(C)=O)[nH]c2c1 | N | 14.442 |
| [CH2-]C(=O)Nc1nc2ccc(SC)cc2[nH]1 | C | 15.201 |

### CSc1ccc2nc(O)[nH]c2c1

| ion formed | atom | deprotonation enthalpy (eV) |
| --- | --- | --- |
| CSc1ccc2nc([O-])[nH]c2c1 | O | 14.222 |
| CSc1ccc2nc(O)[n-]c2c1 | N | 14.480 |

### CSc1ccc2nc(S(C)(=O)=O)[nH]c2c1

| ion formed | atom | deprotonation enthalpy (eV) |
| --- | --- | --- |
| CSc1ccc2nc(S(C)(=O)=O)[n-]c2c1 | N | 14.097 |
| [CH2-]S(=O)(=O)c1nc2ccc(SC)cc2[nH]1 | C | 15.296 |

### CSc1ccc2nc([N+](=O)[O-])[nH]c2c1

| ion formed | atom | deprotonation enthalpy (eV) |
| --- | --- | --- |
| CSc1ccc2nc([N+](=O)[O-])[n-]c2c1 | N | 13.926 |